**Reaction energies (computed, isolated molecules, 298.15 K, ±0.02 eV)**

| reaction | type | heat of reaction (eV) |
| --- | --- | --- |
| Nc1nnc[nH]1 + O[N+](=O)[O-] → Nc1nnc([N+](=O)[O-])[nH]1 + O | nitration of the aromatic ring with nitric acid | -1.042 |
| Nc1nnc[nH]1 + ClCl → Nc1nnc(Cl)[nH]1 + Cl | chlorination of the aromatic ring | -1.138 |
| [N-]=[N+]=CC(=O)CBr + N → [N-]=[N+]=CC(=O)CN + Br | exchange of bromine for amino | 0.157 |
| [N-]=[N+]=CC(=O)CBr + O → O=C(CO)CBr + N#N | exchange of diazo nitrogen for water | -2.130 |
| CC(=S)Cl + ClCl → S=C(Cl)CCl + Cl | chlorination of a saturated carbon | -1.009 |
| CC(=S)Cl + C → CC + S=CCl | exchange of groups with methane | 0.383 |
| CCC(C)(C)OC + C → CCC + COC(C)C | exchange of groups with methane | 0.210 |
| CCC(C)(C)OC + C → CC + COC(C)(C)C | exchange of groups with methane | 0.097 |
| O=Cc1cc(S)no1 + [H][H] → OCc1cc(S)no1 | hydrogenation of the C=O bond | -0.779 |
| O=Cc1cc(S)no1 + CN → CN=Cc1cc(S)no1 + O | imine formation with methylamine | -0.347 |
| c1ccc2cocc2c1 + ClCl → Clc1ccc2cocc2c1 + Cl | chlorination of the aromatic ring | -1.275 |
| c1ccc2cocc2c1 + O[N+](=O)[O-] → O=[N+]([O-])c1occ2ccccc12 + O | nitration of the aromatic ring with nitric acid | -1.196 |
| C#CCCC(C)C(N)=O + ClCl → C#CCCC(C)(Cl)C(N)=O + Cl | chlorination of a saturated carbon | -1.317 |
| C#CCCC(C)C(N)=O + ClCl → C#CCCC(CCl)C(N)=O + Cl | chlorination of a saturated carbon | -1.164 |
| CSC=C(C)CC#N + Br → CSCC(C)(Br)CC#N | addition of hydrogen bromide to the C=C bond | -0.647 |
| CSC=C(C)CC#N + Cl → CSCC(C)(Cl)CC#N | addition of hydrogen chloride to the C=C bond | -0.598 |